Bond dissociation enthalpy by substituent, calculated (gas phase, 298.15 K, ±2 kJ/mol):

substituent: molecule; product; bond dissociation enthalpy (kJ/mol)
dimethylamino: CN(C)c1cc(C2CC2)on1; CN(C)c1[c]c(C2CC2)on1 + [H]; 503.5
phenyl: c1ccc(-c2cc(C3CC3)on2)cc1; [c]1c(-c2ccccc2)noc1C1CC1 + [H]; 503.6
isopropyl: CC(C)c1cc(C2CC2)on1; CC(C)c1[c]c(C2CC2)on1 + [H]; 503.8
2-hydroxyethyl: OCCc1cc(C2CC2)on1; OCCc1[c]c(C2CC2)on1 + [H]; 504.0
cyclopropyl: c1c(C2CC2)noc1C1CC1; [c]1c(C2CC2)noc1C1CC1 + [H]; 504.2
4-(trifluoromethyl)phenyl: FC(F)(F)c1ccc(-c2cc(C3CC3)on2)cc1; FC(F)(F)c1ccc(-c2[c]c(C3CC3)on2)cc1 + [H]; 505.9
H: c1cc(C2CC2)on1; [c]1cnoc1C1CC1 + [H]; 506.7
hydroxymethyl: OCc1cc(C2CC2)on1; OCc1[c]c(C2CC2)on1 + [H]; 508.2
acetoxy: CC(=O)Oc1cc(C2CC2)on1; CC(=O)Oc1[c]c(C2CC2)on1 + [H]; 509.1
cyano: N#Cc1cc(C2CC2)on1; N#Cc1[c]c(C2CC2)on1 + [H]; 512.6
carboxy: O=C(O)c1cc(C2CC2)on1; O=C(O)c1[c]c(C2CC2)on1 + [H]; 516.3
methylsulfonyl: CS(=O)(=O)c1cc(C2CC2)on1; CS(=O)(=O)c1[c]c(C2CC2)on1 + [H]; 516.3

vinyl: C=CC(O)CCF; C=C[C](O)CCF + [H]; 332.3
4-chlorophenyl: OC(CCF)c1ccc(Cl)cc1; O[C](CCF)c1ccc(Cl)cc1 + [H]; 347.0
trimethylsilyl: C[Si](C)(C)C(O)CCF; C[Si](C)(C)[C](O)CCF + [H]; 368.3
tert-butyl: CC(C)(C)C(O)CCF; CC(C)(C)[C](O)CCF + [H]; 390.9
H: OCCCF; O[CH]CCF + [H]; 393.7
cyanomethyl: N#CCC(O)CCF; N#CC[C](O)CCF + [H]; 394.2
hydroxy: OC(O)CCF; O[C](O)CCF + [H]; 397.3
phenoxy: OC(CCF)Oc1ccccc1; O[C](CCF)Oc1ccccc1 + [H]; 405.3
methoxy: COC(O)CCF; CO[C](O)CCF + [H]; 407.4
fluoro: OC(F)CCF; O[C](F)CCF + [H]; 414.7

amino: C=CCCCN; C=CCC[CH]N + [H]; 384.7
methoxycarbonyl: C=CCCCC(=O)OC; C=CCC[CH]C(=O)OC + [H]; 395.6
chloro: C=CCCCCl; C=CCC[CH]Cl + [H]; 410.2
methylsulfinyl: C=CCCCS(C)=O; C=CCC[CH]S(C)=O + [H]; 411.1
methyl: C=CCCCC; C=CCC[CH]C + [H]; 412.7
ethyl: C=CCCCCC; C=CCC[CH]CC + [H]; 413.6
benzyl: C=CCCCCc1ccccc1; C=CCC[CH]Cc1ccccc1 + [H]; 414.9
allyl: C=CCCCCC=C; C=CC[CH]CCC=C + [H]; 415.1
tert-butyl: C=CCCCC(C)(C)C; C=CCC[CH]C(C)(C)C + [H]; 415.5
propargyl: C#CCCCCC=C; C#CC[CH]CCC=C + [H]; 418.0
methylsulfonyl: C=CCCCS(C)(=O)=O; C=CCC[CH]S(C)(=O)=O + [H]; 420.1
H: C=CCCC; [CH2]CCC=C + [H]; 424.7